# Conformers of O=C[C@H](CO)CCl (computed, isolated molecules, atoms numbered as in the SMILES, hydrogens last, from a machine-learned potential, ±0.004 eV)

conformer	shape	ΔE (eV)
1	O1-C2-C3-C4 3°; C2-C3-C4-O5 -63°; C3-C4-O5-H12 70°; C2-C3-C6-Cl7 -165°; hydrogen bond O5-H···O1 2.20 Å	0.000
2	O1-C2-C3-C4 -5°; C2-C3-C4-O5 62°; C3-C4-O5-H12 -68°; C2-C3-C6-Cl7 -66°; hydrogen bond O5-H···O1 2.14 Å	0.033
3	O1-C2-C3-C4 121°; C2-C3-C4-O5 150°; C3-C4-O5-H12 60°; C2-C3-C6-Cl7 -178°	0.073
4	O1-C2-C3-C4 113°; C2-C3-C4-O5 -68°; C3-C4-O5-H12 67°; C2-C3-C6-Cl7 -170°	0.077
5	O1-C2-C3-C4 1°; C2-C3-C4-O5 175°; C3-C4-O5-H12 -179°; C2-C3-C6-Cl7 -63°	0.087